# Bond dissociation enthalpy by substituent, calculated (gas phase, 298.15 K, ±0.5 kcal/mol)

| substituent | molecule | product | bond dissociation enthalpy (kcal/mol) |
| --- | --- | --- | --- |
| tert-butyl | CC(=O)CSCC(C)(C)C | [CH2]C(C)=O + CC(C)(C)C[S] | 67.7 |
| H | CSCC(C)=O | C[S] + [CH2]C(C)=O | 67.7 |
| dimethylamino | CC(=O)CSCN(C)C | [CH2]C(C)=O + CN(C)C[S] | 67.8 |
| carbamoyl | CC(=O)CSCC(N)=O | [CH2]C(C)=O + NC(=O)C[S] | 68.1 |
| fluoro | CC(=O)CSCF | [CH2]C(C)=O + FC[S] | 68.2 |
| aminomethyl | CC(=O)CSCCN | [CH2]C(C)=O + NCC[S] | 68.3 |
| isopropyl | CC(=O)CSCC(C)C | [CH2]C(C)=O + CC(C)C[S] | 68.4 |
| ethyl | CCCSCC(C)=O | CCC[S] + [CH2]C(C)=O | 68.5 |
| methyl | CCSCC(C)=O | CC[S] + [CH2]C(C)=O | 68.5 |
| methoxy | COCSCC(C)=O | COC[S] + [CH2]C(C)=O | 68.6 |
| acetoxy | CC(=O)CSCOC(C)=O | [CH2]C(C)=O + CC(=O)OC[S] | 68.8 |
| formyl | CC(=O)CSCC=O | [CH2]C(C)=O + O=CC[S] | 69.0 |
| methylthio | CSCSCC(C)=O | CSC[S] + [CH2]C(C)=O | 69.0 |
| amino | CC(=O)CSCN | [CH2]C(C)=O + NC[S] | 69.0 |
| trifluoromethyl | CC(=O)CSCC(F)(F)F | [CH2]C(C)=O + FC(F)(F)C[S] | 69.2 |
| hydroxymethyl | CC(=O)CSCCO | [CH2]C(C)=O + OCC[S] | 69.2 |
| benzyl | CC(=O)CSCCc1ccccc1 | [CH2]C(C)=O + [S]CCc1ccccc1 | 69.3 |
| cyclopropyl | CC(=O)CSCC1CC1 | [CH2]C(C)=O + [S]CC1CC1 | 69.5 |
| mercapto | CC(=O)CSCS | [CH2]C(C)=O + [S]CS | 69.5 |
| acetyl | CC(=O)CSCC(C)=O | [CH2]C(C)=O + CC(=O)C[S] | 69.6 |
| methoxycarbonyl | COC(=O)CSCC(C)=O | COC(=O)C[S] + [CH2]C(C)=O | 69.7 |
| chloro | CC(=O)CSCCl | [CH2]C(C)=O + [S]CCl | 69.7 |
| hydroxy | CC(=O)CSCO | [CH2]C(C)=O + OC[S] | 69.7 |
| ethynyl | C#CCSCC(C)=O | C#CC[S] + [CH2]C(C)=O | 69.8 |
| carboxy | CC(=O)CSCC(=O)O | [CH2]C(C)=O + O=C(O)C[S] | 69.9 |
| bromo | CC(=O)CSCBr | [CH2]C(C)=O + [S]CBr | 70.0 |
| nitro | CC(=O)CSC[N+](=O)[O-] | [CH2]C(C)=O + O=[N+]([O-])C[S] | 70.3 |
| vinyl | C=CCSCC(C)=O | C=CC[S] + [CH2]C(C)=O | 70.5 |
| cyano | CC(=O)CSCC#N | [CH2]C(C)=O + N#CC[S] | 70.5 |
| acetamido | CC(=O)CSCNC(C)=O | [CH2]C(C)=O + CC(=O)NC[S] | 70.7 |
| phenyl | CC(=O)CSCc1ccccc1 | [CH2]C(C)=O + [S]Cc1ccccc1 | 71.0 |
| methylsulfonyl | CC(=O)CSCS(C)(=O)=O | [CH2]C(C)=O + CS(=O)(=O)C[S] | 71.6 |